Calculated vibrations (isolated molecules, harmonic):

**O=C[C@@H]1COC(=O)[C@H]1[C@H]1CO1, C7H8O4**

Frequencies (harmonic, cm-1): 48, 70, 94, 138, 180, 204, 229, 341, 408, 489, 508, 644, 677, 712, 733, 804, 848, 888, 921, 944, 978, 994, 1056, 1077, 1101, 1120, 1135, 1173, 1181, 1202, 1238, 1250, 1270, 1281, 1337, 1378, 1401, 1424, 1437, 1525, 1537, 1786, 1849, 2928, 3058, 3078, 3099, 3124, 3131, 3134, 3234
Zero-point energy: 3.992 eV
Entropy at 298.15 K (vibrations below 60 cm^-1 counted as 60): 412.8 J/(mol K)
Rotational constants (GHz): 1.752, 0.922, 0.842

**COCOB(O)[C@]1(SC)C[C@@H](N)S[C@@H](O)C1, C8H18BNO4S2**

Frequencies (harmonic, cm-1): 40, 42, 68, 68, 87, 88, 108, 143, 154, 157, 190, 201, 225, 245, 254, 263, 283, 294, 307, 341, 349, 383, 395, 400, 421, 472, 501, 550, 618, 647, 668, 707, 723, 735, 738, 829, 870, 926, 939, 944, 979, 982, 999, 1014, 1056, 1083, 1084, 1111, 1141, 1145, 1161, 1183, 1192, 1207, 1224, 1233, 1243, 1245, 1292, 1326, 1333, 1349, 1354, 1364, 1368, 1400, 1424, 1430, 1465, 1468, 1478, 1487, 1489, 1500, 1503, 1520, 1535, 1662, 3016, 3024, 3025, 3047, 3050, 3070, 3078, 3090, 3097, 3098, 3108, 3142, 3148, 3160, 3494, 3583, 3758, 3804
Zero-point energy: 7.637 eV
Entropy at 298.15 K (vibrations below 60 cm^-1 counted as 60): 586.8 J/(mol K)
Rotational constants (GHz): 0.567, 0.298, 0.264